**Calculated conformers of C[C@]1(O[C@@]23CCSC[C@@]2(S)CCN3)CCCNCC1 (gas phase, atoms numbered as in the SMILES, hydrogens last, machine-learned potential, ±0.004 eV)**

conformer: shape | energy above the lowest (eV)
- 1: C1-C2-O3-C4 -38°; C2-O3-C4-C5 81°; C8-C9-S10-H29 -41°; O3 on C4 axial; N13 on C4 equatorial; S10 on C9 axial; C11 on C9 equatorial | 0.000
- 2: C1-C2-O3-C4 78°; C2-O3-C4-C5 83°; C8-C9-S10-H29 -41°; O3 on C4 axial; N13 on C4 equatorial; S10 on C9 axial; C11 on C9 equatorial | 0.013
- 3: C1-C2-O3-C4 -38°; C2-O3-C4-C5 79°; C8-C9-S10-H29 140°; O3 on C4 axial; N13 on C4 equatorial; S10 on C9 axial; C11 on C9 equatorial | 0.080
- 4: C1-C2-O3-C4 -36°; C2-O3-C4-C5 79°; C8-C9-S10-H29 140°; O3 on C4 axial; N13 on C4 equatorial; S10 on C9 axial; C11 on C9 equatorial | 0.100
- 5: C1-C2-O3-C4 142°; C2-O3-C4-C5 69°; C8-C9-S10-H29 -43°; O3 on C4 axial; N13 on C4 equatorial; S10 on C9 axial; C11 on C9 equatorial | 0.110